Reaction thermochemistry, calculated (gas phase, 298.15 K, from a machine-learned potential, ±0.7 kcal/mol)

| reaction | type | reaction enthalpy (kcal/mol) |
| --- | --- | --- |
| CC(C[N+](=O)[O-])C(F)(F)F + ClCl (chlorine) = CC(Cl)(C[N+](=O)[O-])C(F)(F)F + Cl (hydrogen chloride) | chlorination of a saturated carbon | -23.4 |
| CC(=O)N1CC(C(C)(C)C)CC1=O + ClCl (chlorine) = CC(=O)N1CC(Cl)(C(C)(C)C)CC1=O + Cl (hydrogen chloride) | chlorination of a saturated carbon | -30.0 |